Computed electron affinities of radicals (isolated molecules, 298.15 K, from a machine-learned potential, ±0.7 kcal/mol)

radical: anion | electron affinity (kcal/mol)
c1ccc(C2CCCC(c3ccccc3)[N]2)cc1: c1ccc(C2CCCC(c3ccccc3)[N-]2)cc1 | 33.7